# Computed conformers (gas phase, atoms numbered as in the SMILES, hydrogens last, from a machine-learned potential, ±0.4 kJ/mol)

## C/N=C(/C[Si](C)(C)C)c1ccco1

conformer	shape	relative energy (kJ/mol)
1	N2-C3-C4-Si5 -96°; C3-C4-Si5-C6 176°; N2-C3-C9-C10 20°	0.0
2	N2-C3-C4-Si5 99°; C3-C4-Si5-C6 -51°; N2-C3-C9-C10 -28°	0.0
3	N2-C3-C4-Si5 -92°; C3-C4-Si5-C6 -50°; N2-C3-C9-C10 16°	0.6
4	N2-C3-C4-Si5 -91°; C3-C4-Si5-C6 -52°; N2-C3-C9-C10 -152°	5.4
5	N2-C3-C4-Si5 8°; C3-C4-Si5-C6 -66°; N2-C3-C9-C10 -21°	6.1

## C/N=C(\C[Si](C)(C)C)c1ccco1

conformer	shape	relative energy (kJ/mol)
1	N2-C3-C4-Si5 -97°; C3-C4-Si5-C6 -61°; N2-C3-C9-C10 13°	0.0
2	N2-C3-C4-Si5 -95°; C3-C4-Si5-C6 -67°; N2-C3-C9-C10 -169°	8.8
3	N2-C3-C4-Si5 -93°; C3-C4-Si5-C6 -102°; N2-C3-C9-C10 -174°	9.5
4	N2-C3-C4-Si5 90°; C3-C4-Si5-C6 -130°; N2-C3-C9-C10 178°	9.6

## C#CCC(=O)Nc1cccc(N(C)C)c1

conformer	shape	relative energy (kJ/mol)
1	C2-C3-C4-O5 179°; C3-C4-N6-C7 -179°; C4-N6-C7-C8 180°; C10-C11-N12-C13 16°	0.0
2	C2-C3-C4-O5 -178°; C3-C4-N6-C7 180°; C4-N6-C7-C8 0°; C10-C11-N12-C13 164°	4.0

## CSC/C(O)=C\c1ccccc1

conformer	shape	relative energy (kJ/mol)
1	C1-S2-C3-C4 -62°; S2-C3-C4-O5 -46°; C3-C4-O5-H18 20°; C4-C6-C7-C8 43°	0.0
2	C1-S2-C3-C4 -75°; S2-C3-C4-O5 80°; C3-C4-O5-H18 -179°; C4-C6-C7-C8 -140°	9.3
3	C1-S2-C3-C4 -69°; S2-C3-C4-O5 -73°; C3-C4-O5-H18 177°; C4-C6-C7-C8 52°	11.3
4	C1-S2-C3-C4 -176°; S2-C3-C4-O5 -78°; C3-C4-O5-H18 176°; C4-C6-C7-C8 -39°	12.1

## CC(=O)NCC(=O)OC(=O)CCF

conformer	shape	relative energy (kJ/mol)
1	C1-C2-N4-C5 -175°; C2-N4-C5-C6 -65°; N4-C5-C6-O7 154°; C5-C6-O8-C9 -50°; C6-O8-C9-O10 -7°	0.0
2	C1-C2-N4-C5 177°; C2-N4-C5-C6 -176°; N4-C5-C6-O7 2°; C5-C6-O8-C9 -153°; C6-O8-C9-O10 29°	7.6
3	C1-C2-N4-C5 179°; C2-N4-C5-C6 -66°; N4-C5-C6-O7 157°; C5-C6-O8-C9 -51°; C6-O8-C9-O10 -10°	8.9
4	C1-C2-N4-C5 179°; C2-N4-C5-C6 -172°; N4-C5-C6-O7 1°; C5-C6-O8-C9 -170°; C6-O8-C9-O10 -149°	10.8
5	C1-C2-N4-C5 179°; C2-N4-C5-C6 -67°; N4-C5-C6-O7 158°; C5-C6-O8-C9 -53°; C6-O8-C9-O10 -8°	11.6

## OCOc1cc(Cl)cc(Oc2cnco2)c1

conformer	shape	relative energy (kJ/mol)
1	H17-O1-C2-O3 -67°; O1-C2-O3-C4 -73°; C2-O3-C4-C5 -168°; C8-C9-O10-C11 -123°; C9-O10-C11-C12 9°	0.0
2	H17-O1-C2-O3 65°; O1-C2-O3-C4 73°; C2-O3-C4-C5 170°; C8-C9-O10-C11 -114°; C9-O10-C11-C12 7°	0.2
3	H17-O1-C2-O3 -66°; O1-C2-O3-C4 -74°; C2-O3-C4-C5 12°; C8-C9-O10-C11 77°; C9-O10-C11-C12 4°	0.9
4	H17-O1-C2-O3 -66°; O1-C2-O3-C4 -73°; C2-O3-C4-C5 11°; C8-C9-O10-C11 93°; C9-O10-C11-C12 0°	1.1
5	H17-O1-C2-O3 -65°; O1-C2-O3-C4 -72°; C2-O3-C4-C5 9°; C8-C9-O10-C11 -97°; C9-O10-C11-C12 1°	1.2